Reaction enthalpies from bond strengths (calculated, isolated molecules, 298.15 K, bond dissociation enthalpies in kJ/mol, from a machine-learned potential, ±2 kJ/mol):

C=CCNC(=O)C[N+](=O)[O-] + C -> C=CCNC(=O)CC + O=[NH+][O-]; broken C-N in C=CCNC(=O)C[N+](=O)[O-] 231.8, C-H in C 438.0; formed C-C in C=CCNC(=O)CC 361.5, N-H in O=[NH+][O-] 294.5; ΔH 669.8 - 656.0 = 13.8 kJ/mol

COC(N)C(=O)NCc1ccccc1 + Cl -> ClNCc1ccccc1 + COC(N)C=O; broken N-C in COC(N)C(=O)NCc1ccccc1 417.6, Cl-H in Cl 431.1; formed N-Cl in ClNCc1ccccc1 251.7, C-H in COC(N)C=O 373.4; ΔH 848.7 - 625.1 = 223.6 kJ/mol